**Calculated bond dissociation enthalpy by substituent (gas phase, 298.15 K, machine-learned potential, ±0.5 kcal/mol)**

{"substituent": "bromo", "molecule": "C=CCNC(=O)OCBr", "product": "C=CCN[C]=O + [O]CBr", "bond_dissociation_enthalpy_kcal_per_mol": 94.6}
{"substituent": "chloro", "molecule": "C=CCNC(=O)OCCl", "product": "C=CCN[C]=O + [O]CCl", "bond_dissociation_enthalpy_kcal_per_mol": 95.2}
{"substituent": "acetoxy", "molecule": "C=CCNC(=O)OCOC(C)=O", "product": "C=CCN[C]=O + CC(=O)OC[O]", "bond_dissociation_enthalpy_kcal_per_mol": 96.5}
{"substituent": "methoxy", "molecule": "C=CCNC(=O)OCOC", "product": "C=CCN[C]=O + COC[O]", "bond_dissociation_enthalpy_kcal_per_mol": 97.0}
{"substituent": "methyl", "molecule": "C=CCNC(=O)OCC", "product": "C=CCN[C]=O + CC[O]", "bond_dissociation_enthalpy_kcal_per_mol": 99.4}
{"substituent": "formyl", "molecule": "C=CCNC(=O)OCC=O", "product": "C=CCN[C]=O + [O]CC=O", "bond_dissociation_enthalpy_kcal_per_mol": 99.7}
{"substituent": "hydroxymethyl", "molecule": "C=CCNC(=O)OCCO", "product": "C=CCN[C]=O + [O]CCO", "bond_dissociation_enthalpy_kcal_per_mol": 100.1}
{"substituent": "carboxy", "molecule": "C=CCNC(=O)OCC(=O)O", "product": "C=CCN[C]=O + [O]CC(=O)O", "bond_dissociation_enthalpy_kcal_per_mol": 101.3}

{"substituent": "carboxy", "molecule": "O=C(O)c1cccc2ccc(S)cc12", "product": "O=C(O)c1cc[c]c2ccc(S)cc12 + [H]", "bond_dissociation_enthalpy_kcal_per_mol": 113.0}
{"substituent": "methoxycarbonyl", "molecule": "COC(=O)c1cccc2ccc(S)cc12", "product": "COC(=O)c1cc[c]c2ccc(S)cc12 + [H]", "bond_dissociation_enthalpy_kcal_per_mol": 113.0}
{"substituent": "carbamoyl", "molecule": "NC(=O)c1cccc2ccc(S)cc12", "product": "NC(=O)c1cc[c]c2ccc(S)cc12 + [H]", "bond_dissociation_enthalpy_kcal_per_mol": 113.1}
{"substituent": "hydroxymethyl", "molecule": "OCc1cccc2ccc(S)cc12", "product": "OCc1cc[c]c2ccc(S)cc12 + [H]", "bond_dissociation_enthalpy_kcal_per_mol": 113.2}
{"substituent": "isopropyl", "molecule": "CC(C)c1cccc2ccc(S)cc12", "product": "CC(C)c1cc[c]c2ccc(S)cc12 + [H]", "bond_dissociation_enthalpy_kcal_per_mol": 113.3}
{"substituent": "trifluoromethyl", "molecule": "FC(F)(F)c1cccc2ccc(S)cc12", "product": "FC(F)(F)c1cc[c]c2ccc(S)cc12 + [H]", "bond_dissociation_enthalpy_kcal_per_mol": 113.4}
{"substituent": "nitro", "molecule": "O=[N+]([O-])c1cccc2ccc(S)cc12", "product": "O=[N+]([O-])c1cc[c]c2ccc(S)cc12 + [H]", "bond_dissociation_enthalpy_kcal_per_mol": 113.6}
{"substituent": "bromo", "molecule": "Sc1ccc2cccc(Br)c2c1", "product": "Sc1ccc2[c]ccc(Br)c2c1 + [H]", "bond_dissociation_enthalpy_kcal_per_mol": 113.6}

{"substituent": "formyl", "molecule": "O=CC1CCN(C=O)C1", "product": "O=C[C]1CCN(C=O)C1 + [H]", "bond_dissociation_enthalpy_kcal_per_mol": 88.7}
{"substituent": "acetyl", "molecule": "CC(=O)C1CCN(C=O)C1", "product": "CC(=O)[C]1CCN(C=O)C1 + [H]", "bond_dissociation_enthalpy_kcal_per_mol": 88.9}
{"substituent": "dimethylamino", "molecule": "CN(C)C1CCN(C=O)C1", "product": "CN(C)[C]1CCN(C=O)C1 + [H]", "bond_dissociation_enthalpy_kcal_per_mol": 91.3}
{"substituent": "methoxycarbonyl", "molecule": "COC(=O)C1CCN(C=O)C1", "product": "COC(=O)[C]1CCN(C=O)C1 + [H]", "bond_dissociation_enthalpy_kcal_per_mol": 91.5}
{"substituent": "ethyl", "molecule": "CCC1CCN(C=O)C1", "product": "CC[C]1CCN(C=O)C1 + [H]", "bond_dissociation_enthalpy_kcal_per_mol": 97.1}
{"substituent": "isopropyl", "molecule": "CC(C)C1CCN(C=O)C1", "product": "CC(C)[C]1CCN(C=O)C1 + [H]", "bond_dissociation_enthalpy_kcal_per_mol": 97.5}
{"substituent": "H", "molecule": "O=CN1CCCC1", "product": "O=CN1C[CH]CC1 + [H]", "bond_dissociation_enthalpy_kcal_per_mol": 98.7}
{"substituent": "acetoxy", "molecule": "CC(=O)OC1CCN(C=O)C1", "product": "CC(=O)O[C]1CCN(C=O)C1 + [H]", "bond_dissociation_enthalpy_kcal_per_mol": 100.2}